Computed reaction enthalpies from bond strengths (gas phase, 298.15 K, bond dissociation enthalpies in kJ/mol, ±2 kJ/mol)

O=C1CC(O)CN1CO + O -> O=C1CC(O)CN1O + CO: ΔH 206 kJ/mol
  broken: N-C in O=C1CC(O)CN1CO 404, O-H in O 496
  formed: N-O in O=C1CC(O)CN1O 292, C-H in CO 402